**Calculated enthalpies of isomers of C14H26N2O2S (isolated molecules, 298.15 K, ±3 kJ/mol)**

{"isomer": "C1CC[C@@H](S[C@]23COCC[C@@H]2OCCCN3)CNC1", "relative_enthalpy_kj_per_mol": 170.8}
{"isomer": "CC[C@@]12NCS[C@@]1(C(C)=O)C[C@@H](N(C)C)[C@@H]2CCO", "relative_enthalpy_kj_per_mol": 132.4}
{"isomer": "O=S(=O)(NC1CCCCC1)[C@@H]1C[C@@H]2CCCC[C@H]2N1", "relative_enthalpy_kj_per_mol": 9.2}
{"isomer": "C[C@@H]1[C@@H](C(N)=O)CCC[C@H]1S[C@@H](C)C(=O)CN(C)C", "relative_enthalpy_kj_per_mol": 0.0}
{"isomer": "O=S(=O)(N[C@@H]1C[C@@H]2CCCCN[C@@H]2C1)C1CCCC1", "relative_enthalpy_kj_per_mol": 48.6}